# Calculated vibrations (isolated molecules, harmonic)

## CC[C@H]1CC[C@@H](Cl)C1, C7H13Cl

Harmonic vibrations (cm^-1): 47, 86, 124, 196, 246, 257, 346, 412, 431, 475, 588, 782, 786, 809, 856, 942, 948, 959, 976, 1011, 1040, 1057, 1102, 1146, 1161, 1203, 1218, 1257, 1274, 1285, 1306, 1315, 1334, 1350, 1353, 1373, 1404, 1418, 1490, 1495, 1496, 1508, 1514, 1519, 3008, 3022, 3036, 3040, 3049, 3063, 3071, 3087, 3100, 3110, 3115, 3117, 3128
Zero-point energy: 495 kJ/mol
Entropy at 298.15 K (vibrations below 60 cm^-1 counted as 60): 388.5 J/(mol K)
Rotational constants (GHz): 4.730, 0.783, 0.706

## CN(C)[C@]1(N)NCC[C@@H]1C(=O)O, C7H15N3O2

Harmonic vibrations (cm^-1): 78, 88, 116, 154, 166, 229, 247, 260, 269, 299, 306, 356, 370, 410, 436, 495, 510, 607, 620, 661, 728, 771, 784, 815, 868, 887, 925, 949, 962, 981, 1045, 1074, 1083, 1086, 1123, 1130, 1160, 1178, 1194, 1214, 1237, 1268, 1286, 1306, 1318, 1324, 1334, 1380, 1423, 1444, 1469, 1480, 1487, 1493, 1506, 1514, 1516, 1530, 1634, 1802, 2952, 2958, 3079, 3087, 3089, 3090, 3111, 3124, 3145, 3152, 3162, 3506, 3510, 3605, 3763
Zero-point energy: 620 kJ/mol
Entropy at 298.15 K (vibrations below 60 cm^-1 counted as 60): 445.3 J/(mol K)
Rotational constants (GHz): 1.162, 1.006, 0.726